## Reaction thermochemistry, computed (gas phase, 298.15 K, ±3 kJ/mol)

reaction: ΔH (kJ/mol); Gibbs energy of reaction (kJ/mol)
- C1=CC(C2CC2)C=CO1 + hydrogen ([H][H]) ⇌ CCCC1C=COC=C1: -149.3; -117.1
- C1=CC(C2CC2)C=CO1 + hydrogen chloride (Cl) ⇌ ClC1COC=CC1C1CC1: -49.4; -2.8
- N=Cc1ccccc1 + hydrogen ([H][H]) ⇌ aminomethylbenzene (NCc1ccccc1): -81.4; -47.3
- N=Cc1ccccc1 + chlorine (ClCl) ⇌ N=Cc1ccccc1Cl + hydrogen chloride (Cl): -118.2; -116.7
- Fc1nccnc1Cl + chlorine (ClCl) ⇌ Fc1ncc(Cl)nc1Cl + hydrogen chloride (Cl): -116.9; -114.9
- Fc1nccnc1Cl + nitric acid (O[N+](=O)[O-]) ⇌ O=[N+]([O-])c1cnc(Cl)c(F)n1 + water (O): -99.6; -94.4